Conformers (computed, isolated molecules, atoms numbered as in the SMILES, hydrogens last, from a machine-learned potential, ±0.4 kJ/mol)

BCCC(C)=O

| conformer | shape | energy above the lowest (kJ/mol) |
| --- | --- | --- |
| 1 | H7-B1-C2-C3 21°; B1-C2-C3-C4 -161°; C2-C3-C4-C5 -167° | 0.00 |
| 2 | H7-B1-C2-C3 0°; B1-C2-C3-C4 -179°; C2-C3-C4-C5 -180° | 2.65 |

BCCOC

| conformer | shape | energy above the lowest (kJ/mol) |
| --- | --- | --- |
| 1 | H6-B1-C2-C3 -26°; B1-C2-C3-O4 -63°; C2-C3-O4-C5 177° | 0.00 |
| 2 | H6-B1-C2-C3 -1°; B1-C2-C3-O4 -180°; C2-C3-O4-C5 180° | 0.61 |
| 3 | H6-B1-C2-C3 168°; B1-C2-C3-O4 -178°; C2-C3-O4-C5 -71° | 5.94 |

BCCc1ccccc1

| conformer | shape | energy above the lowest (kJ/mol) |
| --- | --- | --- |
| 1 | H10-B1-C2-C3 -163°; B1-C2-C3-C4 68°; C2-C3-C4-C5 84° | 0.00 |
| 2 | H10-B1-C2-C3 -166°; B1-C2-C3-C4 65°; C2-C3-C4-C5 -105° | 0.33 |
| 3 | H10-B1-C2-C3 -1°; B1-C2-C3-C4 180°; C2-C3-C4-C5 89° | 1.03 |
| 4 | H10-B1-C2-C3 15°; B1-C2-C3-C4 -173°; C2-C3-C4-C5 95° | 1.04 |

BCOc1ccccc1

| conformer | shape | energy above the lowest (kJ/mol) |
| --- | --- | --- |
| 1 | H10-B1-C2-O3 -180°; B1-C2-O3-C4 179°; C2-O3-C4-C5 1° | 0.00 |
| 2 | H10-B1-C2-O3 174°; B1-C2-O3-C4 -66°; C2-O3-C4-C5 176° | 2.55 |

BCS

| conformer | shape | energy above the lowest (kJ/mol) |
| --- | --- | --- |
| 1 | H4-B1-C2-S3 179°; B1-C2-S3-H8 -180° | 0.00 |
| 2 | H4-B1-C2-S3 11°; B1-C2-S3-H8 31° | 3.03 |

BCS(C)(=O)=O

| conformer | shape | energy above the lowest (kJ/mol) |
| --- | --- | --- |
| 1 | H7-B1-C2-S3 0°; B1-C2-S3-C4 -180° | 0.00 |
| 2 | H7-B1-C2-S3 -176°; B1-C2-S3-C4 -61° | 2.49 |